# Conformers, calculated (gas phase, atoms numbered as in the SMILES, hydrogens last, machine-learned potential, ±0.4 kJ/mol)

## CNc1ccccc1C#N

| conformer | shape | energy above the lowest (kJ/mol) |
| --- | --- | --- |
| 1 | C1-N2-C3-C4 -12° | 0.0 |
| 2 | C1-N2-C3-C4 150° | 16.4 |

## CNc1ccccc1C=O

| conformer | shape | energy above the lowest (kJ/mol) |
| --- | --- | --- |
| 1 | C1-N2-C3-C4 0°; C7-C8-C9-O10 -180°; hydrogen bond N2-H···O10 1.90 Å | 0.0 |
| 2 | C1-N2-C3-C4 10°; C7-C8-C9-O10 -9° | 31.6 |

## CNc1ccccc1CC[C@H]1CCCC[C@H]1C[C@H](O)C(N)=O

| conformer | shape | energy above the lowest (kJ/mol) |
| --- | --- | --- |
| 1 | C1-N2-C3-C4 -10°; C7-C8-C9-C10 -106°; C8-C9-C10-C11 57°; C9-C10-C11-C12 75°; C15-C16-C17-C18 175°; C10 on C11 axial; C17 on C16 equatorial; hydrogen bond O19-H···O22 2.28 Å | 0.0 |
| 2 | C1-N2-C3-C4 13°; C7-C8-C9-C10 -77°; C8-C9-C10-C11 -61°; C9-C10-C11-C12 96°; C15-C16-C17-C18 171°; C10 on C11 axial; C17 on C16 equatorial; hydrogen bond N2-H···O22 2.28 Å | 17.8 |
| 3 | C1-N2-C3-C4 15°; C7-C8-C9-C10 7°; C8-C9-C10-C11 171°; C9-C10-C11-C12 63°; C15-C16-C17-C18 179°; C10 on C11 axial; C17 on C16 equatorial | 23.3 |
| 4 | C1-N2-C3-C4 -18°; C7-C8-C9-C10 -104°; C8-C9-C10-C11 65°; C9-C10-C11-C12 76°; C15-C16-C17-C18 -98°; C10 on C11 equatorial; C17 on C16 axial; hydrogen bond O19-H···O22 2.12 Å | 24.7 |
| 5 | C1-N2-C3-C4 16°; C7-C8-C9-C10 -19°; C8-C9-C10-C11 -59°; C9-C10-C11-C12 152°; C15-C16-C17-C18 -178°; C10 on C11 axial; C17 on C16 equatorial | 24.7 |